# Conformers, calculated (gas phase, atoms numbered as in the SMILES, hydrogens last, machine-learned potential, ±0.004 eV)

## COc1ccc2ncnc(C(C)(C)CS)c2n1

| conformer | shape | relative energy (eV) |
| --- | --- | --- |
| 1 | C1-O2-C3-C4 178°; N9-C10-C11-C12 114°; C10-C11-C14-S15 50°; C11-C14-S15-H32 68° | 0.000 |
| 2 | C1-O2-C3-C4 179°; N9-C10-C11-C12 -129°; C10-C11-C14-S15 -71°; C11-C14-S15-H32 76° | 0.021 |
| 3 | C1-O2-C3-C4 180°; N9-C10-C11-C12 121°; C10-C11-C14-S15 -178°; C11-C14-S15-H32 -75° | 0.040 |
| 4 | C1-O2-C3-C4 179°; N9-C10-C11-C12 115°; C10-C11-C14-S15 54°; C11-C14-S15-H32 -172° | 0.058 |
| 5 | C1-O2-C3-C4 179°; N9-C10-C11-C12 -2°; C10-C11-C14-S15 177°; C11-C14-S15-H32 180° | 0.104 |

## COc1ccc2nnc(Br)nc2c1O[C@@H]1CCCOC1

| conformer | shape | relative energy (eV) |
| --- | --- | --- |
| 1 | C1-O2-C3-C4 1°; C12-C13-O14-C15 70°; C13-O14-C15-C16 -142°; O14 on C15 equatorial | 0.000 |
| 2 | C1-O2-C3-C4 1°; C12-C13-O14-C15 106°; C13-O14-C15-C16 -74°; O14 on C15 equatorial | 0.019 |
| 3 | C1-O2-C3-C4 146°; C12-C13-O14-C15 66°; C13-O14-C15-C16 -140°; O14 on C15 equatorial | 0.025 |
| 4 | C1-O2-C3-C4 143°; C12-C13-O14-C15 70°; C13-O14-C15-C16 -157°; O14 on C15 equatorial | 0.026 |
| 5 | C1-O2-C3-C4 -2°; C12-C13-O14-C15 -67°; C13-O14-C15-C16 -102°; O14 on C15 equatorial | 0.026 |